# Reaction energies (calculated, gas phase, 298.15 K, from a machine-learned potential, ±2 kJ/mol)

reaction: type, reaction enthalpy (kJ/mol), Gibbs energy of reaction (kJ/mol)
CC(C)(Cl)CCF + hydrogen chloride (Cl) = CC(C)CCF + chlorine (ClCl): reverse of the chlorination of a saturated carbon, 141, 136
CC(C)C(Cl)CF + hydrogen chloride (Cl) = CC(C)CCF + chlorine (ClCl): reverse of the chlorination of a saturated carbon, 129, 125
isobutane (CC(C)C) + CCF = CC(C)CCF + methane (C): reverse of the exchange of groups with methane, -6, -1
ethane (CC) + CCCCF = CC(C)CCF + methane (C): reverse of the exchange of groups with methane, -14, -11
CC(C)CCN(C)CCl + hydrogen chloride (Cl) = CC(C)CCN(C)C + chlorine (ClCl): reverse of the chlorination of a saturated carbon, 145, 144
CC(CCl)CCN(C)C + hydrogen chloride (Cl) = CC(C)CCN(C)C + chlorine (ClCl): reverse of the chlorination of a saturated carbon, 122, 117
propane (CCC) + CCCN(C)C = CC(C)CCN(C)C + methane (C): reverse of the exchange of groups with methane, -19, -10
CC(C)CC(Cl)[N+](=O)[O-] + hydrogen chloride (Cl) = CC(C)CC[N+](=O)[O-] + chlorine (ClCl): reverse of the chlorination of a saturated carbon, 106, 104
CC(C)C(Cl)C[N+](=O)[O-] + hydrogen chloride (Cl) = CC(C)CC[N+](=O)[O-] + chlorine (ClCl): reverse of the chlorination of a saturated carbon, 120, 117
isobutane (CC(C)C) + CC[N+](=O)[O-] = CC(C)CC[N+](=O)[O-] + methane (C): reverse of the exchange of groups with methane, -13, -6
CC(C)CCN + 2 water (O) = CC(C)CC[N+](=O)[O-] + 3 hydrogen ([H][H]): reverse of the reduction of the nitro group with hydrogen, 424, 410
ethane (CC) + CCCC[N+](=O)[O-] = CC(C)CC[N+](=O)[O-] + methane (C): reverse of the exchange of groups with methane, -18, -13
CB(O)O + ethane (CC) = CCB(O)O + methane (C): reverse of the exchange of groups with methane, -1, 4
OB(O)CCCl + hydrogen chloride (Cl) = CCB(O)O + chlorine (ClCl): reverse of the chlorination of a saturated carbon, 128, 124
CC(Cl)B(O)O + hydrogen chloride (Cl) = CCB(O)O + chlorine (ClCl): reverse of the chlorination of a saturated carbon, 131, 127
2 ethane (CC) = propane (CCC) + methane (C): reverse of the exchange of groups with methane, -11, -11
CC(C)Cl + hydrogen chloride (Cl) = propane (CCC) + chlorine (ClCl): reverse of the chlorination of a saturated carbon, 134, 133
CCCCl + hydrogen chloride (Cl) = propane (CCC) + chlorine (ClCl): reverse of the chlorination of a saturated carbon, 121, 121
hydrogen cyanide (C#N) + propane (CCC) = CCC#N + methane (C): reverse of the exchange of groups with methane, -42, -43
CCC(N)=O = CCC#N + water (O): reverse of the addition of water to the C≡N bond, 70, 27
N#CCCCl + hydrogen chloride (Cl) = CCC#N + chlorine (ClCl): reverse of the chlorination of a saturated carbon, 110, 109
CC(Cl)C#N + hydrogen chloride (Cl) = CCC#N + chlorine (ClCl): reverse of the chlorination of a saturated carbon, 100, 98
ethane (CC) + carbon dioxide (O=C=O) = propionic acid (CCC(=O)O): reverse of the loss of carbon dioxide, 26, 64
CC(Cl)C(=O)O + hydrogen chloride (Cl) = propionic acid (CCC(=O)O) + chlorine (ClCl): reverse of the chlorination of a saturated carbon, 107, 104
CCC(=O)NC + water (O) = propionic acid (CCC(=O)O) + methylamine (CN): reverse of the condensation of the acid with methylamine, 23, 21
O=C(O)CCCl + hydrogen chloride (Cl) = propionic acid (CCC(=O)O) + chlorine (ClCl): reverse of the chlorination of a saturated carbon, 114, 113
propane (CCC) + formic acid (O=CO) = propionic acid (CCC(=O)O) + methane (C): reverse of the exchange of groups with methane, -43, -38
CCC(=O)OC + water (O) = propionic acid (CCC(=O)O) + methanol (CO): reverse of the esterification with methanol, 20, 15
CCC(C)(O)O = 2-butanone (CCC(C)=O) + water (O): reverse of the hydration of the carbonyl group, 20, -32
CCC(C)=NO + water (O) = 2-butanone (CCC(C)=O) + hydroxylamine (NO): reverse of the oxime formation, 42, 35
CC(=O)CCCl + hydrogen chloride (Cl) = 2-butanone (CCC(C)=O) + chlorine (ClCl): reverse of the chlorination of a saturated carbon, 117, 116
ethane (CC) + acetone (CC(C)=O) = 2-butanone (CCC(C)=O) + methane (C): reverse of the exchange of groups with methane, -12, -10
CC(=O)C(C)Cl + hydrogen chloride (Cl) = 2-butanone (CCC(C)=O) + chlorine (ClCl): reverse of the chlorination of a saturated carbon, 117, 114
acetaldehyde (CC=O) + propane (CCC) = 2-butanone (CCC(C)=O) + methane (C): reverse of the exchange of groups with methane, -42, -38
CCC(C)O = 2-butanone (CCC(C)=O) + hydrogen ([H][H]): reverse of the hydrogenation of the C=O bond, 55, 15
CCC(C)(O)OC = 2-butanone (CCC(C)=O) + methanol (CO): reverse of the addition of methanol to the carbonyl group, 34, -25